## Computed geometry (gas phase, Å, at the energy minimum)

36
C15H17N3S
C 0.66 -2.04 3.12
H 0.72 2.32 -4.31
H 2.08 0.14 5.10
S -0.32 -0.94 -3.91
H 2.17 -1.47 6.72
H 2.05 -2.75 5.52
C 1.35 0.23 2.68
C -2.20 1.44 -2.59
C 0.76 0.17 1.43
N 1.95 -0.80 4.77
C 1.31 -0.88 3.55
H -1.54 1.57 -4.64
C 0.12 -1.00 1.00
H 0.60 -1.87 6.02
C -0.48 -1.05 -0.30
H -3.02 -0.16 -3.79
N -1.49 -0.97 -2.66
C -0.97 -1.05 -1.41
H -3.13 2.03 -2.57
C -1.29 2.01 -3.68
H 1.01 0.15 -2.31
H 1.68 0.28 -3.92
H 1.85 1.13 3.00
C 0.76 0.39 -3.34
C 0.08 -2.09 1.86
H -0.42 -3.00 1.54
C 0.22 1.84 -3.46
H 0.80 1.03 0.78
C -2.60 -0.01 -2.80
H -1.47 3.09 -3.77
N 0.94 3.11 -1.28
H 0.61 -2.90 3.76
C 1.67 -1.77 5.81
H -1.75 1.56 -1.60
C 0.63 2.57 -2.26
H -3.34 -0.30 -2.06
SMILES: CNc1ccc(C#CN2CCC[C@@H](C#N)CS2)cc1

19
C8H10O
C 1.06 -0.82 1.03
C -1.64 0.82 -1.39
H -2.00 -0.04 -3.29
H 0.34 1.22 -0.71
H -0.85 2.44 -0.28
C 1.22 -1.23 -0.24
C -0.89 0.75 0.99
H -0.37 -0.45 2.60
C -1.27 0.34 -2.58
H -2.69 0.83 -1.13
H 0.44 -1.12 -0.98
C 2.16 -1.13 1.97
H 3.04 -1.61 1.50
H -1.75 1.12 1.55
C -0.69 1.36 -0.37
C -0.13 -0.17 1.59
O 2.13 -0.91 3.16
H -0.23 0.32 -2.88
H 2.14 -1.72 -0.54
SMILES: C=CC/C=C\C(=C)C=O

28
C12H9FN4OS
N 2.41 4.58 0.14
C 0.63 3.03 0.61
N -0.44 2.69 1.38
C 0.62 -2.01 -0.34
C 1.37 4.21 0.86
C 1.04 2.25 -0.47
S -0.93 -2.04 2.00
F -2.06 1.22 1.76
H 1.18 -2.63 -1.03
C 2.17 2.70 -1.20
H -1.45 -3.71 -1.33
C -1.62 -2.91 -0.61
C 0.28 -2.82 0.89
H 2.53 2.13 -2.04
N 0.40 1.09 -0.80
H -0.66 -1.57 -2.05
H -2.68 -2.66 -0.62
C -1.09 -3.34 0.73
O -2.65 -0.28 -0.56
C -1.03 1.60 1.04
C -1.45 -0.42 -0.49
C -0.63 0.77 -0.07
H 1.10 4.85 1.68
N 2.81 3.81 -0.91
H -1.37 -4.31 1.13
C -0.75 -1.69 -0.97
H 1.05 -3.40 1.38
H 1.22 -1.13 -0.13
SMILES: O=C(c1nc2cnncc2nc1F)[C@@H]1C[C@@H]2S[C@@H]2C1

19
C5H7F3O4
F 1.75 -1.54 2.23
F 2.80 -2.42 0.57
H -1.81 -0.77 -0.29
O -2.04 2.01 0.32
C -1.93 1.30 -0.65
C 0.85 -1.25 0.05
H -3.01 2.42 -1.68
H -0.95 -0.24 -1.74
C -1.17 0.01 -0.71
F 2.86 -0.29 0.87
C 2.06 -1.37 0.95
O -0.12 0.38 1.45
H 1.18 -1.42 -0.97
C 0.12 0.10 0.11
O 0.86 1.12 -0.52
O -2.53 1.60 -1.82
H 0.17 -2.05 0.34
H -0.73 1.14 1.46
H 1.65 1.27 0.01
SMILES: O=C(O)CC(O)(O)CC(F)(F)F

29
C9H16N2O2
C -2.31 0.97 0.51
C 0.31 -1.50 -0.61
H -0.72 -1.61 1.87
H -3.23 0.49 0.18
C 1.60 -0.72 -0.35
H 2.43 -1.41 -0.52
C -1.56 -0.96 1.66
C 0.51 1.33 -1.42
C -0.94 -0.61 -0.64
H 1.92 -0.00 -2.33
H 0.21 -2.29 0.13
H -2.43 -1.56 1.36
H -1.81 -0.43 2.58
C 1.76 0.43 -1.35
O 1.56 -1.23 1.98
H 2.65 1.02 -1.13
H 0.35 1.83 -0.47
H 2.20 1.08 2.44
N -1.20 0.03 0.64
H -1.80 -1.20 -0.98
O -1.32 0.51 -2.73
H -2.06 1.76 -0.20
H 0.39 -1.99 -1.59
N 2.20 0.86 1.46
H 0.60 2.07 -2.21
C -0.68 0.45 -1.70
H -2.49 1.44 1.48
C 1.74 -0.38 1.13
H 2.12 1.62 0.81
SMILES: CN(C)[C@@H]1C[C@H](C(N)=O)CCC1=O

24
C7H13NO3
O 2.27 -1.85 -3.19
N -0.96 -1.09 -0.29
O 0.49 1.88 1.12
H -0.34 2.74 2.81
H 1.88 -0.07 0.63
C 1.44 -1.82 -2.33
H -1.38 1.54 0.32
H -2.82 -0.09 -0.38
C -0.14 -0.18 0.08
H -0.67 3.59 1.29
H -1.04 0.68 1.82
H -2.90 -1.85 -0.27
H 2.85 -1.67 -0.79
O 0.14 -1.99 -2.61
H 1.55 0.55 -0.96
H -0.37 -1.85 -1.78
C 1.77 -1.61 -0.86
C -0.59 1.02 0.87
C -2.36 -0.97 0.08
H 1.34 -2.43 -0.28
H 0.96 3.64 2.00
H -2.50 -0.90 1.16
C 1.31 -0.27 -0.28
C 0.08 3.02 1.84
SMILES: C/N=C(/CCC(=O)O)COC